## Bonds broken and formed (computed, isolated molecules, 298.15 K, bond dissociation enthalpies in kcal/mol, ±0.5 kcal/mol)

O=C(O)CC1=CCCC1 + F -> FC1=CCCC1 + CC(=O)O: ΔH 11.0 kcal/mol
  broken: C-C in O=C(O)CC1=CCCC1 101.2, F-H in F 136.3
  formed: C-F in FC1=CCCC1 127.9, C-H in CC(=O)O 98.6

O=CC1=CCCC1 + Cl -> ClC1=CCCC1 + C=O: ΔH 17.3 kcal/mol
  broken: C-C in O=CC1=CCCC1 101.9, Cl-H in Cl 103.0
  formed: C-Cl in ClC1=CCCC1 99.5, C-H in C=O 88.1